## Molecules heated until they break, 1.5 ps at each temperature, computed

SMILES,first breaks at (K),bonds broken,pieces
O=C(NSSCC(F)(F)F)C12CC3CC(C1)CC(C(=O)NSSCC(F)(F)F)(C3)C2,3200,"2 C–C, N–S and S–S","C11H15NOS, C2H2F3S2, C2H2F3S and CHNO"
N#C[SiH2]SSC#CN(C#CSS[SiH2]C#N)C#CSS[SiH2]C#N,2500,Si–H and 2 S–S,C7H2N2S4Si and 2 CH2NSSi
O=C(Nc1cc2ccc3ccc(NC(=O)OC45CC6CC(CC(C6)C4)C5)c4ccc(c1)c2c34)OC12CC3CC(CC(C3)C1)C2,3200,C–O and N–H,C28H24N2O3 and C10H16O
Fc1cc2c(F)c(F)c(F)c(F)c2c(F)c1F,none up to 4000,none,C10HF7
C=COC(=O)C(C)(C)N=N[Si]1(BC2CC2)O[SiH](C=C)O[SiH]([SiH2]C#CN=[N+]=[N-])O1,2500,"C–N, N=N, N–Si and Si–H","C7H13BNO3Si4, C6H9O2 and 2 N2"
N#CC1COC(C#N)COC(C#N)CO1,4000,3 C–H and 2 C–O,"C6H4N2O2, C3H3NO and 2 H"
O=CPc1ccc2ccc3cc(Br)cc4ccc1c2c34,4000,C–P,C16H9BrP and CHO
PSc1ccc(SP)s1,4000,P–S,C4H4PS3 and H2P

---

| SMILES | first breaks at (K) | bonds broken | pieces |
| --- | --- | --- | --- |
| CC(C)(C)[SiH]1O[SiH2]O[SiH]([SiH2]c2ccc(C=O)cc2)O1 | 3200 | C–C | C10H17O4Si4 and CH3 |
| O=[N+]([O-])C1CCCC(NF)C1 | 4000 | 4 C–C, C–H, C–N, F–N, N=O and N–H | C3H5N, C2H5, CO, NO and HF |
| O=C(/N=N/C#Cc1sc(Oc2ccccc2)c(B[SiH3])c1C#CCPF)NS | 3200 | 2 C–N, C–O, N–S and Si–H | C9H7BFOPSSi, C6H5, CHNO, N2 and HS |
| O=[N+]([O-])Oc1ccc(P[SiH2]Pc2ccc(O[N+](=O)[O-])cc2)cc1 | 1800 | 2 N–O | C12H12O2P2Si and 2 NO2 |
| C(=CC(C=CPC1CCCCC1)C=CPC1CCCCC1)PC1CCCCC1 | 4000 | 5 C–C, 3 C–H, 3 C–P and 2 P–H | C11H17P2, C6H11, C3H5, 2 C2H4, CHP and H |
| CC(C)(c1ccccc1)C1CC(PC(F)(F)C(C)(C)P)CC(C(=O)NCC(F)(F)C23CC4CC(CC(C4)C2)C3)C1 | 3200 | 3 C–P | C28H38F2NO, C4H6F2, H2P and HP |
| O=CC(=O)NC1CC(NC(=O)C=O)CC(NC(=O)C=O)C1 | 3200 | C–C and C–N | C10H13N2O4, CHNO and CHO |
| c1cc(C23CC4CC(CC(C4)C2)C3)c(C23CC4CC(CC(C4)C2)C3)cc1C12CC3CC(CC(C3)C1)C2 | 4000 | 6 C–C and 3 C–H | C33H41, C3H5 and 2 H |
| FC(F)(P)C1COCCOC(C(F)(F)P)CO1 | 4000 | 2 C–C, C–O, C–P and P–H | C6H10O3, CH2F2P, CF2 and H2P |
| BN1B(S)N(S)B(C(C)(C)Cl)N(SS[SiH3])B1P[SiH2]NN | 2500 | N–S and 2 Si–H | C3H17B4ClN5PS4Si2 and H2 |
| CC(C)(S)Sc1ccc2c(c1)C1(SC(C)(C)S)c3ccccc3C2c2ccccc21 | 3200 | C–S | C26H25S3 and HS |
| Clc1ccc2cc(Cl)ccc2c1 | none up to 4000 | none | C10H6Cl2 |